Calculated positions (Å), relaxed molecules. Atoms in the order of the SMILES, hydrogens last

CN(C)/C=N/C(=O)Cc1ccncc1

atom,x (Å),y (Å),z (Å)
C1,2.677,-0.914,-1.436
N2,1.440,-0.921,-2.190
C3,1.343,-1.864,-3.282
C4,0.419,-0.133,-1.864
N5,0.444,0.690,-0.859
C6,-0.724,1.443,-0.726
O7,-1.616,1.536,-1.550
C8,-0.805,2.156,0.611
C9,-1.115,1.156,1.692
C10,-2.409,0.670,1.861
C11,-2.653,-0.280,2.845
N12,-1.712,-0.770,3.657
C13,-0.474,-0.300,3.486
C14,-0.129,0.647,2.530
H15,2.607,-0.153,-0.668
H16,2.836,-1.890,-0.976
H17,3.513,-0.699,-2.101
H18,2.121,-1.669,-4.020
H19,0.371,-1.769,-3.760
H20,1.460,-2.884,-2.915
H21,-0.462,-0.225,-2.498
H22,0.151,2.636,0.813
H23,-1.591,2.904,0.547
H24,-3.215,1.023,1.232
H25,-3.653,-0.668,2.989
H26,0.281,-0.703,4.149
H27,0.896,0.980,2.437

Angles: C1–N2–C3 117°, C1–N2–C4 122°, C3–N2–C4 121°, N2–C4–N5 123°, C4–N5–C6 114°, N5–C6–O7 126°, N5–C6–C8 112°, O7–C6–C8 121°, C6–C8–C9 109°, C8–C9–C10 121°, C8–C9–C14 122°, C10–C9–C14 117°, C9–C10–C11 119°, C10–C11–N12 124°, C11–N12–C13 116°, N12–C13–C14 124°, C9–C14–C13 119°

C4=N5 E: N2 and C6 on opposite sides

C=C(/C=C\S(C)(=O)=O)C(=O)O

atom,x (Å),y (Å),z (Å)
C1,0.297,0.699,-1.647
C2,-0.692,0.020,-1.046
C3,-1.332,0.389,0.225
C4,-0.789,0.833,1.365
S5,0.915,1.066,1.758
C6,1.656,-0.509,1.464
O7,0.954,1.310,3.169
O8,1.506,2.013,0.854
C9,-1.326,-1.149,-1.717
O10,-2.306,-1.712,-1.297
O11,-0.699,-1.528,-2.845
H12,0.732,1.573,-1.187
H13,0.662,0.374,-2.609
H14,-2.405,0.238,0.237
H15,-1.415,1.064,2.216
H16,1.195,-1.239,2.121
H17,1.539,-0.778,0.419
H18,2.710,-0.383,1.707
H19,-1.200,-2.279,-3.186

Angles: C1–C2–C3 126°, C1–C2–C9 121°, C3–C2–C9 114°, C2–C3–C4 130°, C3–C4–S5 129°, C4–S5–C6 105°, C4–S5–O7 106°, C4–S5–O8 110°, C6–S5–O7 108°, C6–S5–O8 108°, O7–S5–O8 120°, C2–C9–O10 124°, C2–C9–O11 114°, O10–C9–O11 123°

C3=C4 Z: C2 and S5 on the same side

C=C[C@H](OC(=O)Cc1ccc(N)cc1)[N+](=O)[O-]

atom,x (Å),y (Å),z (Å)
C1,2.530,-3.330,0.490
C2,1.742,-2.926,-0.501
C3,1.917,-1.603,-1.160
O4,0.670,-0.994,-1.284
C5,0.709,0.312,-1.684
O6,1.737,0.884,-1.909
C7,-0.676,0.892,-1.745
C8,-1.164,1.220,-0.355
C9,-1.985,0.342,0.348
C10,-2.411,0.636,1.636
C11,-2.019,1.823,2.257
N12,-2.398,2.097,3.571
C13,-1.189,2.703,1.558
C14,-0.769,2.401,0.271
N15,2.504,-1.831,-2.559
O16,3.703,-2.031,-2.586
O17,1.745,-1.835,-3.507
H18,3.329,-2.705,0.861
H19,2.395,-4.298,0.948
H20,0.939,-3.541,-0.887
H21,2.647,-0.964,-0.673
H22,-1.336,0.166,-2.218
H23,-0.623,1.785,-2.361
H24,-2.297,-0.584,-0.116
H25,-3.049,-0.059,2.165
H26,-3.250,1.647,3.860
H27,-2.404,3.076,3.806
H28,-0.872,3.625,2.027
H29,-0.127,3.096,-0.255

Angles: C1–C2–C3 122°, C2–C3–O4 109°, C2–C3–N15 108°, O4–C3–N15 109°, C3–O4–C5 115°, O4–C5–O6 122°, O4–C5–C7 111°, O6–C5–C7 127°, C5–C7–C8 110°, C7–C8–C9 121°, C7–C8–C14 120°, C9–C8–C14 118°, C8–C9–C10 121°, C9–C10–C11 120°, C10–C11–N12 121°, C10–C11–C13 119°, N12–C11–C13 121°, C11–C13–C14 120°, C8–C14–C13 121°, C3–N15–O16 115°, C3–N15–O17 118°, O16–N15–O17 127°

C3 [C@H]: H21, O4, N15 anticlockwise seen from C2

O=C=C(CCO)c1ccccc1

atom,x (Å),y (Å),z (Å)
O1,-3.349,1.072,-0.349
C2,-2.221,0.955,-0.090
C3,-0.943,0.826,0.221
C4,-0.172,2.087,0.544
C5,0.795,2.471,-0.569
O6,0.116,2.777,-1.772
C7,-0.335,-0.517,0.233
C8,0.952,-0.707,0.742
C9,1.524,-1.976,0.769
C10,0.827,-3.076,0.292
C11,-0.456,-2.896,-0.220
C12,-1.027,-1.635,-0.254
H13,-0.867,2.913,0.695
H14,0.371,1.951,1.482
H15,1.333,3.376,-0.289
H16,1.527,1.676,-0.730
H17,-0.352,1.986,-2.048
H18,1.515,0.131,1.125
H19,2.521,-2.098,1.168
H20,1.273,-4.060,0.315
H21,-1.012,-3.742,-0.599
H22,-2.023,-1.514,-0.665

Angles: O1–C2–C3 179°, C2–C3–C4 117°, C2–C3–C7 119°, C4–C3–C7 123°, C3–C4–C5 112°, C4–C5–O6 112°, C3–C7–C8 120°, C3–C7–C12 121°, C8–C7–C12 118°, C7–C8–C9 121°, C8–C9–C10 121°, C9–C10–C11 119°, C10–C11–C12 120°, C7–C12–C11 121°